Calculated isomers (isolated molecules, 298.15 K):

**C4H5NO6 (±0.5 kcal/mol)**

isomer                      enthalpy above the lowest of these (kcal/mol)
CC(=O)OOC(=O)C[N+](=O)[O-]  114.6
CC(=O)ON(C(=O)O)C(=O)O      0.0

**C8H8F2OS (±0.2 kcal/mol)**

isomer                 enthalpy above the lowest of these (kcal/mol)
O/C(=C/C(F)F)Cc1cccs1  2.3
O/C(=C\C(F)F)Cc1cccs1  0.0

**C2H3N5O4S (±0.2 kcal/mol)**

isomer                   enthalpy above the lowest of these (kcal/mol)
O=S(=O)(N/C=N/O)c1nnno1  3.6
O=S(=O)(N/C=N\O)c1nnno1  0.0